**Isomers (computed, gas phase, 298.15 K)**

C6H7NO2 (±0.018 eV)

isomer: relative enthalpy (eV)
OCc1cncc(O)c1: 0.000
CC(=O)C[C@@H]1O[C@@H]1C#N: 1.153
N#C/C=C/[C@@H](O)[C@@H]1CO1: 1.725
C[C@@H](N=O)c1ccco1: 2.483

C14H23ClN4O3Si (±0.014 eV)

CO[C@@H]1CCN(C(=O)C[Si](C)(C)C)[C@H]1C(=O)Nc1nc[nH]c1Cl: 0.000
CO[C@@H]1CCN(C(=O)C[Si](C)(C)C)[C@@H]1C(=O)Nc1nc[nH]c1Cl: 0.167

C8H6N2 (±0.009 eV)

N#C/C=C/c1ccncc1: 0.000
N#C/C=C\c1ccncc1: 0.023

C8H15NO2Si (±0.02 eV)

C[Si](C)(C)COC(=O)CCC#N: 0.000
CC(=O)CC(=O)/N=C\[Si](C)(C)C: 0.543
C=C/C=N/OC(=O)C[Si](C)(C)C: 1.703

C10H21NO (±0.01 eV)

CCC/N=C(\CC(C)(C)C)OC: 0.000
CCC/N=C(/CC(C)(C)C)OC: 0.236

C13H25N3O3S (±0.013 eV)

NS(=O)(=O)[C@@H]1NCO[C@@H]1CN[C@H]1CC[C@@H]2CCC[C@@H]2C1: 0.000
NS(=O)(=O)[C@@H]1NCO[C@@H]1CN[C@H]1CC[C@@H]2CCC[C@H]2C1: 0.013
NS(=O)(=O)[C@@H]1NCO[C@@H]1CN[C@H]1CC[C@H]2CCC[C@@H]2C1: 0.060
NS(=O)(=O)[C@@H]1NCO[C@@H]1CN[C@@H]1CC[C@@H]2CCC[C@@H]2C1: 0.103

C13H12BNO2 (±0.012 eV)

OB(O)c1ccccc1/C=N/c1ccccc1: 0.000
OB(O)c1ccccc1/C=N\c1ccccc1: 0.220

C5H9N3O2S (±0.02 eV)

CS(=O)(=O)c1c[nH]c(CN)n1: 0.000
OCCN(CO)c1cnsn1: 0.165
C[S@@](=O)[C@H](N)C(=O)NCC#N: 0.213
COc1nc([C@@H](N)OC)ns1: 0.419
CS(=O)(=O)c1cc(CN)[nH]n1: 0.653